**Deprotonation enthalpies, computed (isolated molecules, 298.15 K, from a machine-learned potential, ±0.5 kcal/mol)**

NCCNS(=O)(=O)c1cccc(C(=O)O)c1

ion formed,atom,deprotonation enthalpy (kcal/mol)
NCCNS(=O)(=O)c1cccc(C(=O)[O-])c1,O,325.8
NCC[N-]S(=O)(=O)c1cccc(C(=O)O)c1,N,336.9

N#CCC(=O)C(O)C(=O)O

ion formed,atom,deprotonation enthalpy (kcal/mol)
N#CCC(=O)C(O)C(=O)[O-],O,317.4
N#CCC(=O)[C-](O)C(=O)O,C,318.2
N#C[CH-]C(=O)C(O)C(=O)O,C,318.7

NC(=O)C1C(=O)NC(=O)C1C(=O)O

ion formed,atom,deprotonation enthalpy (kcal/mol)
NC(=O)C1C(=O)[N-]C(=O)C1C(=O)O,N,318.6
NC(=O)C1C(=O)NC(=O)[C-]1C(=O)O,C,319.7
NC(=O)[C-]1C(=O)NC(=O)C1C(=O)O,C,320.2
NC(=O)C1C(=O)NC(=O)C1C(=O)[O-],O,324.8
[NH-]C(=O)C1C(=O)NC(=O)C1C(=O)O,N,333.9

O=C(F)Cc1ccc(Cl)cc1

ion formed,atom,deprotonation enthalpy (kcal/mol)
O=C(F)[CH-]c1ccc(Cl)cc1,C,336.8